## Calculated bond lengths and angles (isolated molecules, atoms numbered as in the SMILES, hydrogens last)

### COCc1cnc(F)c(CCO)c1

bond: length (Å)
C1-O2: 1.412
O2-C3: 1.412
C3-C4: 1.506
C4:C5: 1.383
C5:N6: 1.343
N6:C7: 1.302
C7-F8: 1.339
C7:C9: 1.400
C9-C10: 1.500
C10-C11: 1.526
C11-O12: 1.417
C9:C13: 1.385
C13:C4: 1.399

angle: value (degrees)
C1-O2-C3: 112.3
O2-C3-C4: 112.8
C3-C4-C5: 121.7
C3-C4-C13: 120.7
C5-C4-C13: 117.6
C4-C5-N6: 123.6
C5-N6-C7: 116.5
N6-C7-F8: 115.9
N6-C7-C9: 126.8
F8-C7-C9: 117.3
C7-C9-C10: 121.6
C7-C9-C13: 115.1
C10-C9-C13: 123.3
C9-C10-C11: 111.5

### COCc1cnccc1C[C@@](O)(/C=C(/N)OC)OC(F)(F)F

bond: length (Å)
C1-O2: 1.417
O2-C3: 1.423
C3-C4: 1.495
C4:C5: 1.396
C5:N6: 1.330
N6:C7: 1.337
C7:C8: 1.385
C8:C9: 1.395
C9-C10: 1.507
C10-C11: 1.539
C11-O12: 1.380
C11-C13: 1.498
C13=C14: 1.340
C14-N15: 1.393
C14-O16: 1.354
O16-C17: 1.430
C11-O18: 1.469
O18-C19: 1.336
C19-F20: 1.330
C19-F21: 1.329
C19-F22: 1.345
C9:C4: 1.398

angle: value (degrees)
C1-O2-C3: 111.6
O2-C3-C4: 108.1
C3-C4-C5: 118.2
C3-C4-C9: 123.4
C5-C4-C9: 118.4
C4-C5-N6: 125.0
C5-N6-C7: 116.1
N6-C7-C8: 123.6
C7-C8-C9: 120.1
C8-C9-C10: 118.7
C8-C9-C4: 116.8
C10-C9-C4: 124.5
C9-C10-C11: 116.1
C10-C11-O12: 112.8